Electron affinities of radicals, calculated (gas phase, 298.15 K, ±2 kJ/mol)

radical	anion	electron affinity (kJ/mol)
[CH2]S(=O)(=O)C(C)=Cc1cccs1	[CH2-]S(=O)(=O)C(C)=Cc1cccs1	230
CC(=Cc1ccncc1)C([NH])=O	CC(=Cc1ccncc1)C([NH-])=O	309
[CH2]C(=O)C(C)=CBr	[CH2-]C(=O)C(C)=CBr	217
[CH2]C(=O)C(C)=CC1CCC1	[CH2-]C(=O)C(C)=CC1CCC1	187